Distorted molecules, computed positions (Å) and forces (eV/Å, ±0.009). Atoms in the order of the SMILES, hydrogens last

O=[N+]([O-])N1CCC(Cl)CC1

Energy above the relaxed shape: 0.359 eV

O1: at (2.450, -0.633, 1.187); force (1.608, -2.570, 3.920)
N2: at (2.129, -0.026, 0.264); force (-1.096, 2.632, -5.673)
O3: at (2.714, 0.020, -0.856); force (-0.666, -0.074, 1.611)
N4: at (0.982, 0.774, 0.371); force (0.200, 0.571, -0.613)
C5: at (0.066, 0.360, 1.390); force (-0.012, -0.283, 1.329)
C6: at (-0.723, -0.874, 0.977); force (1.376, -0.367, -0.546)
C7: at (-1.382, -0.634, -0.344); force (-1.842, -1.034, -0.513)
Cl8: at (-2.764, 0.516, -0.113); force (-0.049, 0.116, 0.027)
C9: at (-0.475, -0.120, -1.394); force (0.370, 1.335, -0.400)
C10: at (0.302, 1.091, -0.879); force (0.287, 0.570, -1.222)
H11: at (-0.596, 1.199, 1.569); force (-0.129, 0.129, -0.024)
H12: at (0.639, 0.196, 2.303); force (-0.240, -0.078, -0.069)
H13: at (-0.002, -1.709, 0.831); force (-0.393, 0.342, 0.186)
H14: at (-1.440, -1.172, 1.705); force (-0.473, -0.149, 0.644)
H15: at (-1.891, -1.538, -0.735); force (0.317, 0.361, 0.467)
H16: at (0.229, -0.879, -1.643); force (0.649, -0.774, -0.214)
H17: at (-1.007, 0.138, -2.314); force (-0.043, -0.030, 0.232)
H18: at (-0.396, 1.934, -0.714); force (0.447, -0.449, 0.305)
H19: at (1.032, 1.431, -1.634); force (-0.309, -0.246, 0.552)

C[Si](C)(C)[C@H](O)/C=C\C(=O)C(F)F

Energy above the relaxed shape: 1.676 eV

C1: at (-2.085, 1.829, 0.666); force (0.256, -1.238, -2.838)
Si2: at (-0.415, 1.266, 1.002); force (2.052, -0.024, 1.929)
C3: at (0.772, 1.712, -0.309); force (1.966, 1.557, -0.849)
C4: at (0.247, 1.947, 2.710); force (-4.179, -0.636, -1.178)
C5: at (-0.338, -0.641, 1.146); force (1.183, -0.192, 0.712)
O6: at (0.981, -1.096, 1.475); force (-0.092, 0.194, 0.899)
C7: at (-0.866, -1.274, -0.032); force (-5.224, 1.283, 2.308)
C8: at (-0.319, -1.726, -1.102); force (-0.253, -2.728, -5.015)
C9: at (1.070, -1.840, -1.582); force (-5.103, -0.235, 0.419)
O10: at (1.952, -1.314, -1.028); force (4.342, 1.551, 1.299)
C11: at (1.229, -2.575, -2.859); force (6.151, 1.282, -0.488)
F12: at (0.769, -1.915, -3.908); force (-1.366, 0.490, -0.789)
F13: at (0.838, -3.793, -2.816); force (-2.077, -2.732, 0.034)
H14: at (-2.384, 1.476, -0.355); force (0.078, 0.025, 0.855)
H15: at (-2.190, 2.853, 0.612); force (-0.126, 2.303, 0.188)
H16: at (-2.720, 1.434, 1.374); force (-1.695, -0.801, 1.493)
H17: at (0.850, 2.835, -0.396); force (-0.356, -0.886, 0.103)
H18: at (1.855, 1.441, -0.153); force (-1.173, -0.134, 0.169)
H19: at (0.524, 1.367, -1.310); force (-0.191, -0.148, -0.060)
H20: at (0.249, 3.007, 2.704); force (0.376, 1.050, -0.096)
H21: at (-0.528, 1.673, 3.479); force (0.855, 0.020, -0.501)
H22: at (1.150, 1.517, 2.914); force (2.384, -0.950, 0.732)
H23: at (-0.949, -0.933, 2.000); force (-0.060, 0.003, 0.114)
H24: at (1.594, -1.054, 0.733); force (-0.369, 0.256, -0.327)
H25: at (-2.088, -1.279, -0.012); force (3.015, -0.042, -0.167)
H26: at (-1.034, -2.149, -1.879); force (0.818, 0.544, 1.022)
H27: at (2.367, -2.624, -2.994); force (-1.212, 0.186, 0.032)

C=CCC(=S)Oc1ccccc1

Energy above the relaxed shape: 7.120 eV

C1: at (2.972, -2.147, 2.333); force (-13.841, -0.207, -2.491)
C2: at (1.529, -2.273, 1.454); force (16.999, 2.466, -1.107)
C3: at (1.847, -2.035, 0.012); force (-2.638, 2.221, -1.124)
C4: at (1.068, -0.601, -0.480); force (2.209, -2.278, 1.375)
S5: at (2.029, 0.654, -1.116); force (-2.047, -1.561, 0.769)
O6: at (-0.215, -0.755, -0.093); force (0.829, 4.278, -2.789)
C7: at (-0.937, 0.681, -0.604); force (4.031, -3.018, 12.687)
C8: at (-1.509, 0.675, -1.679); force (-3.862, 0.692, -8.340)
C9: at (-2.404, 1.769, -1.922); force (2.945, -3.772, 0.976)
C10: at (-2.583, 2.543, -0.883); force (-4.185, 6.948, -1.021)
C11: at (-2.050, 2.509, 0.365); force (1.245, -0.762, 3.652)
C12: at (-1.234, 1.448, 0.612); force (2.166, -1.563, -1.582)
H13: at (3.744, -2.148, 1.820); force (7.066, 0.214, -4.414)
H14: at (2.779, -2.405, 3.262); force (0.055, -0.898, 4.416)
H15: at (0.671, -2.408, 1.740); force (-8.784, -1.339, 3.480)
H16: at (2.850, -1.943, -0.379); force (0.388, -0.002, 0.778)
H17: at (1.351, -2.778, -0.590); force (-0.328, -0.409, -0.394)
H18: at (-1.283, -0.016, -2.450); force (-0.012, -0.638, -0.465)
H19: at (-2.851, 1.667, -2.823); force (-1.696, 0.966, -2.508)
H20: at (-3.199, 3.501, -1.130); force (0.642, -1.753, 0.692)
H21: at (-2.241, 3.127, 1.282); force (-0.340, -0.068, -1.667)
H22: at (-0.672, 1.174, 1.539); force (-0.840, 0.483, -0.922)